**Proton affinities (computed, isolated molecules, 298.15 K, machine-learned potential, ±0.02 eV)**

N#CC(N)(CC(F)(F)F)B(O)O

| ion formed | atom | proton affinity (eV) |
| --- | --- | --- |
| N#CC([NH3+])(CC(F)(F)F)B(O)O | N | 8.965 |
| [NH+]#CC(N)(CC(F)(F)F)B(O)O | N | 8.328 |

N#CC(N)(CC(F)(F)F)C(F)F

| ion formed | atom | proton affinity (eV) |
| --- | --- | --- |
| N#CC([NH3+])(CC(F)(F)F)C(F)F | N | 8.432 |
| [NH+]#CC(N)(CC(F)(F)F)C(F)F | N | 8.022 |

N#CC(N)(CC(F)F)C(=O)O

| ion formed | atom | proton affinity (eV) |
| --- | --- | --- |
| N#CC([NH3+])(CC(F)F)C(=O)O | N | 8.819 |
| [NH+]#CC(N)(CC(F)F)C(=O)O | N | 8.114 |

N#CC(N)(CC(F)F)c1ccc([N+](=O)[O-])cc1

| ion formed | atom | proton affinity (eV) |
| --- | --- | --- |
| N#CC([NH3+])(CC(F)F)c1ccc([N+](=O)[O-])cc1 | N | 8.661 |
| [NH+]#CC(N)(CC(F)F)c1ccc([N+](=O)[O-])cc1 | N | 8.121 |

N#CC(N)(CC1CC1)c1ccc(N)cc1

| ion formed | atom | proton affinity (eV) |
| --- | --- | --- |
| N#CC([NH3+])(CC1CC1)c1ccc(N)cc1 | N | 9.445 |
| N#CC(N)(CC1CC1)c1ccc([NH3+])cc1 | N | 9.070 |
| [NH+]#CC(N)(CC1CC1)c1ccc(N)cc1 | N | 8.644 |

N#CC(N)(CC1CCC1)c1ccc(Cl)cc1

| ion formed | atom | proton affinity (eV) |
| --- | --- | --- |
| N#CC([NH3+])(CC1CCC1)c1ccc(Cl)cc1 | N | 9.098 |
| [NH+]#CC(N)(CC1CCC1)c1ccc(Cl)cc1 | N | 8.387 |